## Bond dissociation enthalpy by substituent (computed, gas phase, 298.15 K, ±0.02 eV)

substituent: molecule; product; bond dissociation enthalpy (eV)
tert-butyl: CC(=O)c1cc(C(C)(C)C)n[nH]1; CC(=O)c1[c]c(C(C)(C)C)n[nH]1 + [H]; 5.199
dimethylamino: CC(=O)c1cc(N(C)C)n[nH]1; CC(=O)c1[c]c(N(C)C)n[nH]1 + [H]; 5.200
phenyl: CC(=O)c1cc(-c2ccccc2)n[nH]1; CC(=O)c1[c]c(-c2ccccc2)n[nH]1 + [H]; 5.200
isopropyl: CC(=O)c1cc(C(C)C)n[nH]1; CC(=O)c1[c]c(C(C)C)n[nH]1 + [H]; 5.202
ethyl: CCc1cc(C(C)=O)[nH]n1; CCc1[c]c(C(C)=O)[nH]n1 + [H]; 5.204
methyl: CC(=O)c1cc(C)n[nH]1; CC(=O)c1[c]c(C)n[nH]1 + [H]; 5.206
vinyl: C=Cc1cc(C(C)=O)[nH]n1; C=Cc1[c]c(C(C)=O)[nH]n1 + [H]; 5.213
cyclopropyl: CC(=O)c1cc(C2CC2)n[nH]1; CC(=O)c1[c]c(C2CC2)n[nH]1 + [H]; 5.221
H: CC(=O)c1ccn[nH]1; CC(=O)c1[c]cn[nH]1 + [H]; 5.225
benzyl: CC(=O)c1cc(Cc2ccccc2)n[nH]1; CC(=O)c1[c]c(Cc2ccccc2)n[nH]1 + [H]; 5.227
amino: CC(=O)c1cc(N)n[nH]1; CC(=O)c1[c]c(N)n[nH]1 + [H]; 5.232
hydroxymethyl: CC(=O)c1cc(CO)n[nH]1; CC(=O)c1[c]c(CO)n[nH]1 + [H]; 5.236
aminomethyl: CC(=O)c1cc(CN)n[nH]1; CC(=O)c1[c]c(CN)n[nH]1 + [H]; 5.237
acetoxy: CC(=O)Oc1cc(C(C)=O)[nH]n1; CC(=O)Oc1[c]c(C(C)=O)[nH]n1 + [H]; 5.247
methylthio: CSc1cc(C(C)=O)[nH]n1; CSc1[c]c(C(C)=O)[nH]n1 + [H]; 5.251
mercapto: CC(=O)c1cc(S)n[nH]1; CC(=O)c1[c]c(S)n[nH]1 + [H]; 5.253
ethynyl: C#Cc1cc(C(C)=O)[nH]n1; C#Cc1[c]c(C(C)=O)[nH]n1 + [H]; 5.260
acetamido: CC(=O)Nc1cc(C(C)=O)[nH]n1; CC(=O)Nc1[c]c(C(C)=O)[nH]n1 + [H]; 5.276
methoxy: COc1cc(C(C)=O)[nH]n1; COc1[c]c(C(C)=O)[nH]n1 + [H]; 5.279
hydroxy: CC(=O)c1cc(O)n[nH]1; CC(=O)c1[c]c(O)n[nH]1 + [H]; 5.283
bromo: CC(=O)c1cc(Br)n[nH]1; CC(=O)c1[c]c(Br)n[nH]1 + [H]; 5.283
chloro: CC(=O)c1cc(Cl)n[nH]1; CC(=O)c1[c]c(Cl)n[nH]1 + [H]; 5.286
trifluoromethyl: CC(=O)c1cc(C(F)(F)F)n[nH]1; CC(=O)c1[c]c(C(F)(F)F)n[nH]1 + [H]; 5.287
cyano: CC(=O)c1cc(C#N)n[nH]1; CC(=O)c1[c]c(C#N)n[nH]1 + [H]; 5.290
methoxycarbonyl: COC(=O)c1cc(C(C)=O)[nH]n1; COC(=O)c1[c]c(C(C)=O)[nH]n1 + [H]; 5.290
acetyl: CC(=O)c1cc(C(C)=O)[nH]n1; CC(=O)c1[c]c(C(C)=O)[nH]n1 + [H]; 5.291
formyl: CC(=O)c1cc(C=O)n[nH]1; CC(=O)c1[c]c(C=O)n[nH]1 + [H]; 5.291
fluoro: CC(=O)c1cc(F)n[nH]1; CC(=O)c1[c]c(F)n[nH]1 + [H]; 5.299
carbamoyl: CC(=O)c1cc(C(N)=O)n[nH]1; CC(=O)c1[c]c(C(N)=O)n[nH]1 + [H]; 5.305
carboxy: CC(=O)c1cc(C(=O)O)n[nH]1; CC(=O)c1[c]c(C(=O)O)n[nH]1 + [H]; 5.312
methylsulfonyl: CC(=O)c1cc(S(C)(=O)=O)n[nH]1; CC(=O)c1[c]c(S(C)(=O)=O)n[nH]1 + [H]; 5.326
nitro: CC(=O)c1cc([N+](=O)[O-])n[nH]1; CC(=O)c1[c]c([N+](=O)[O-])n[nH]1 + [H]; 5.333